Calculated positions (Å) and forces (kJ/mol/Å, ±0.9), distorted molecules. Atoms in the order of the SMILES, hydrogens last

# CC(C)COC(=S)CCc1ccccc1

Energy above the relaxed shape: 41.9 kJ/mol

atom x y z Fx Fy Fz
C1 -1.703 1.349 -0.248 -112.3 0.9 -64.3
C2 -0.421 2.088 -0.369 246.5 41.2 16.5
C3 -0.584 3.610 -0.257 24.7 -83.6 -197.2
C4 0.310 1.783 -1.720 -53.9 22.2 104.5
O5 0.626 0.388 -1.781 74.0 -25.1 1.4
C6 1.796 -0.044 -1.272 -89.8 -40.0 -30.6
S7 2.951 0.821 -0.538 23.3 53.2 9.0
C8 1.879 -1.545 -1.410 65.3 35.1 -58.3
C9 1.888 -2.218 -0.038 -49.8 -176.6 -118.3
C10 0.619 -2.005 0.695 -58.4 51.7 95.7
C11 0.585 -1.081 1.760 20.3 25.4 -0.8
C12 -0.608 -0.816 2.432 -56.9 -97.4 16.8
C13 -1.784 -1.541 2.104 145.8 4.6 -99.6
C14 -1.770 -2.467 1.045 186.1 129.7 69.5
C15 -0.557 -2.684 0.358 -66.1 111.4 128.3
H16 -1.552 0.271 -0.324 -10.2 7.9 -6.2
H17 -2.410 1.693 -1.061 55.0 -43.7 80.1
H18 -2.157 1.556 0.721 -12.9 -3.4 -6.0
H19 0.297 1.771 0.464 -85.6 22.3 -102.0
H20 -1.094 3.844 0.618 -63.9 53.3 162.9
H21 -1.235 3.943 -1.083 32.2 7.9 14.6
H22 0.381 4.118 -0.321 -18.7 1.1 9.8
H23 -0.385 1.960 -2.554 36.7 -1.5 18.0
H24 1.242 2.358 -1.808 -36.1 -6.3 -5.4
H25 1.035 -1.856 -2.022 -2.6 -21.0 8.0
H26 2.821 -1.778 -1.953 -56.8 9.3 35.6
H27 1.988 -3.322 -0.229 16.7 88.5 23.2
H28 2.726 -1.873 0.517 64.3 20.7 45.1
H29 1.511 -0.547 2.061 -70.9 -45.0 -31.8
H30 -0.620 -0.158 3.298 0.0 4.0 -30.3
H31 -2.686 -1.341 2.609 -84.6 17.5 60.1
H32 -2.654 -2.956 0.753 -83.0 -59.3 -26.6
H33 -0.583 -3.347 -0.443 22.0 -105.5 -121.7

# C=CC[C@H]1CC[C@H]1O

Energy above the relaxed shape: 27.0 kJ/mol

atom x y z Fx Fy Fz
C1 0.186 1.086 -2.786 -306.2 44.6 578.5
C2 0.727 1.235 -1.525 -9.7 -20.7 -215.3
C3 0.000 1.304 -0.217 -10.7 -2.3 -23.6
C4 0.418 0.175 0.707 0.9 -0.7 -3.3
C5 -0.392 -0.085 1.997 -0.9 2.9 2.9
C6 -0.253 -1.601 1.725 -1.5 -1.4 -1.9
C7 0.106 -1.281 0.267 -0.2 -2.8 0.3
O8 -1.065 -1.386 -0.523 2.2 2.6 -1.9
H9 -0.940 1.055 -2.803 121.4 -0.5 -40.7
H10 0.717 1.027 -3.624 201.1 -21.0 -307.4
H11 1.811 1.279 -1.477 5.4 1.5 13.9
H12 0.206 2.259 0.274 1.4 -0.8 -3.2
H13 -1.075 1.255 -0.390 -4.0 -0.6 1.0
H14 1.483 0.250 0.939 0.9 0.3 0.3
H15 0.016 0.299 2.930 -1.3 -0.2 -1.9
H16 -1.423 0.250 1.890 1.9 -1.2 -0.3
H17 -1.134 -2.224 1.856 1.2 1.0 -0.3
H18 0.590 -2.038 2.256 0.0 -0.1 1.0
H19 0.924 -1.844 -0.185 -0.8 1.1 0.7
H20 -0.859 -1.018 -1.387 -1.1 -1.7 1.3

# N#CC/C=N\C(=O)Cc1ccc(Cl)cc1

Energy above the relaxed shape: 145.7 kJ/mol

atom x y z Fx Fy Fz
N1 -0.586 1.023 -3.166 -1201.3 -748.9 -2005.5
C2 -0.089 1.334 -2.334 1203.8 748.1 2005.3
C3 0.664 1.756 -1.154 -3.4 -1.2 -1.2
C4 2.000 1.048 -1.096 -7.1 4.4 -1.3
N5 2.543 0.552 -0.066 2.0 -2.7 4.4
C6 1.929 0.620 1.197 2.2 4.3 -3.4
O7 1.897 1.639 1.844 -0.3 -2.5 0.4
C8 1.353 -0.700 1.668 -0.1 -0.2 0.2
C9 0.002 -0.870 1.018 -1.0 -0.3 -0.1
C10 -1.113 -0.224 1.552 0.6 -0.5 0.3
C11 -2.346 -0.289 0.915 -1.3 0.8 0.3
C12 -2.460 -1.005 -0.271 -2.5 1.2 0.5
Cl13 -3.988 -1.082 -1.073 -0.5 0.0 0.1
C14 -1.366 -1.657 -0.820 2.8 -1.4 -1.9
C15 -0.139 -1.586 -0.170 -0.1 0.8 1.1
H16 0.073 1.572 -0.258 2.9 1.1 -0.8
H17 0.842 2.830 -1.222 0.9 -0.8 1.1
H18 2.544 0.984 -2.035 1.2 -0.6 0.2
H19 1.265 -0.655 2.750 -0.2 0.1 0.0
H20 2.020 -1.511 1.385 0.1 -0.6 0.1
H21 -1.014 0.342 2.469 0.0 -0.1 0.0
H22 -3.211 0.209 1.327 0.6 -0.4 0.1
H23 -1.472 -2.200 -1.747 -0.2 -0.1 0.4
H24 0.718 -2.089 -0.598 0.7 -0.5 -0.2

# CC(=O)C[C@H]1CCCO1

Energy above the relaxed shape: 119.6 kJ/mol

atom x y z Fx Fy Fz
C1 -0.753 -1.101 3.184 -157.3 -109.0 -258.1
C2 -0.123 -0.350 2.018 513.8 307.1 396.3
O3 1.002 0.304 2.215 -410.1 -273.1 -87.4
C4 -0.852 -0.174 0.815 -305.2 10.1 -322.1
C5 -0.163 0.630 -0.281 170.4 -237.6 -28.9
C6 1.124 -0.113 -0.836 -59.1 261.9 -56.6
C7 1.114 0.190 -2.359 -353.5 -213.5 84.8
C8 -0.220 1.073 -2.507 295.2 67.8 96.1
O9 -1.006 0.790 -1.372 -121.5 -68.2 -92.1
H10 -0.236 -1.044 4.100 72.3 20.3 76.0
H11 -1.801 -0.714 3.270 81.3 -38.0 13.9
H12 -0.853 -2.182 2.832 5.9 115.9 67.3
H13 -1.820 0.439 0.980 110.6 -128.8 25.8
H14 -1.163 -1.201 0.379 24.6 151.4 63.3
H15 0.144 1.575 0.079 31.9 107.3 56.3
H16 1.133 -1.146 -0.711 -22.4 -163.0 66.3
H17 1.969 0.334 -0.341 42.2 -9.2 15.6
H18 2.023 0.575 -2.671 132.0 105.2 -90.0
H19 0.907 -0.804 -2.864 44.2 117.2 22.6
H20 -0.691 0.923 -3.461 -64.9 -6.4 6.6
H21 0.127 2.118 -2.375 -30.3 -17.5 -55.8

# N#CCCC(=O)[C@H](O)c1ccccc1

Energy above the relaxed shape: 1091.2 kJ/mol

atom x y z Fx Fy Fz
N1 -2.871 -3.365 2.181 163.8 331.5 -482.4
C2 -2.639 -2.679 1.181 -407.5 -206.9 282.1
C3 -2.854 -1.708 -0.195 2390.7 -1439.6 710.0
C4 -1.784 -0.772 0.288 484.7 7.2 -360.9
C5 -1.466 0.126 -1.026 98.5 46.4 481.2
O6 -1.888 -0.192 -2.067 -112.9 -90.2 -290.5
C7 -0.597 1.386 -0.817 -234.3 126.0 -377.6
O8 -0.516 2.037 -2.290 121.7 58.1 447.2
C9 0.673 0.943 -0.333 -53.8 409.8 1049.0
C10 0.986 1.297 1.161 62.5 -368.6 -723.9
C11 2.187 0.915 1.650 -194.6 271.7 222.6
C12 3.197 0.525 0.883 438.8 -368.1 -146.0
C13 2.985 0.203 -0.588 870.2 -127.5 621.5
C14 1.781 0.491 -0.789 -455.4 -148.9 -1227.0
H15 -3.582 -1.391 -0.356 -1960.0 760.3 -423.4
H16 -2.279 -2.724 -0.884 -220.0 372.0 108.4
H17 -0.588 -1.274 0.651 -361.7 97.2 -141.1
H18 -1.936 -0.200 1.138 -96.3 116.3 143.7
H19 -1.281 2.104 -0.252 161.4 -78.0 -10.7
H20 -0.930 1.280 -2.595 -143.2 -194.6 -260.3
H21 0.303 1.867 1.518 -391.4 323.2 330.4
H22 2.310 1.328 2.646 70.7 -70.0 27.0
H23 4.070 0.214 1.594 -78.7 66.3 -215.9
H24 3.843 -0.268 -1.264 -231.4 133.0 143.2
H25 1.512 0.379 -1.927 78.3 -26.6 93.2

# C#C/C=C\C(=O)CC#N

Energy above the relaxed shape: 64.7 kJ/mol

atom x y z Fx Fy Fz
C1 -1.451 0.328 -2.138 -150.9 -82.9 -80.3
C2 -0.461 0.631 -1.562 323.6 149.3 174.7
C3 0.742 1.189 -0.927 -101.5 -164.4 70.9
C4 1.393 0.683 0.180 -82.4 147.7 -232.4
C5 1.077 -0.486 0.968 165.5 -48.9 211.0
O6 1.951 -0.852 1.796 -238.3 24.6 -175.4
C7 -0.318 -1.181 0.833 305.5 -75.0 399.8
C8 -1.361 -0.344 1.277 -458.7 357.3 140.5
N9 -2.269 0.357 1.637 329.2 -251.0 -121.9
H10 -2.306 -0.101 -2.567 -49.0 -3.6 -30.9
H11 1.111 2.084 -1.390 20.9 18.6 -8.1
H12 2.267 1.252 0.435 29.6 -19.5 46.4
H13 -0.396 -1.466 -0.141 -62.3 -115.8 -243.6
H14 -0.211 -2.010 1.620 -31.3 63.3 -150.6